## Computed electron affinities of radicals (gas phase, 298.15 K, from a machine-learned potential, ±2 kJ/mol)

radical: anion, electron affinity (kJ/mol)
CC(=O)CCOP(=O)(O)OP([O])(=O)O: CC(=O)CCOP(=O)(O)OP(=O)([O-])O, 454.6
CC(=O)NCOP(=O)(O)OP([O])(=O)O: CC(=O)NCOP(=O)(O)OP(=O)([O-])O, 454.6
COC(=O)COP(=O)(O)OP([O])(=O)O: COC(=O)COP(=O)(O)OP(=O)([O-])O, 494.5
COCOP(=O)(O)OP([O])(=O)O: COCOP(=O)(O)OP(=O)([O-])O, 494.8
C=CCCOP(=O)(O)OP([O])(=O)O: C=CCCOP(=O)(O)OP(=O)([O-])O, 502.9
CC(C)COP(=O)(O)OP([O])(=O)O: CC(C)COP(=O)(O)OP(=O)([O-])O, 507.5
C=C(C)COP(=O)(O)OP([O])(=O)O: C=C(C)COP(=O)(O)OP(=O)([O-])O, 514.4
CC#CCOP(=O)(O)OP([O])(=O)O: CC#CCOP(=O)(O)OP(=O)([O-])O, 517.0
CC(C)COP([O])(=O)OP(=O)(O)O: CC(C)COP(=O)([O-])OP(=O)(O)O, 517.8
C=C(C)COP([O])(=O)OP(=O)(O)O: C=C(C)COP(=O)([O-])OP(=O)(O)O, 523.1
CC(=O)CCOP([O])(=O)OP(=O)(O)O: CC(=O)CCOP(=O)([O-])OP(=O)(O)O, 523.8
C=CCCOP([O])(=O)OP(=O)(O)O: C=CCCOP(=O)([O-])OP(=O)(O)O, 524.7
COCOP([O])(=O)OP(=O)(O)O: COCOP(=O)([O-])OP(=O)(O)O, 527.0
COC(=O)COP([O])(=O)OP(=O)(O)O: COC(=O)COP(=O)([O-])OP(=O)(O)O, 529.7
CC(=O)NCOP([O])(=O)OP(=O)(O)O: CC(=O)NCOP(=O)([O-])OP(=O)(O)O, 539.0
CC#CCOP([O])(=O)OP(=O)(O)O: CC#CCOP(=O)([O-])OP(=O)(O)O, 541.3